Conformers (calculated, isolated molecules, atoms numbered as in the SMILES, hydrogens last, ±0.4 kJ/mol)

**O=C(CCCl)OC(=O)CC1CCC1**

conformer: shape, ΔE (kJ/mol)
1: O1-C2-C3-C4 -31°; C2-C3-C4-Cl5 -70°; O1-C2-O6-C7 -143°; C2-O6-C7-O8 12°; O6-C7-C9-C10 177°, 0.0
2: O1-C2-C3-C4 52°; C2-C3-C4-Cl5 -175°; O1-C2-O6-C7 -124°; C2-O6-C7-O8 7°; O6-C7-C9-C10 177°, 1.2
3: O1-C2-C3-C4 28°; C2-C3-C4-Cl5 70°; O1-C2-O6-C7 140°; C2-O6-C7-O8 -8°; O6-C7-C9-C10 66°, 1.5
4: O1-C2-C3-C4 -1°; C2-C3-C4-Cl5 180°; O1-C2-O6-C7 -1°; C2-O6-C7-O8 106°; O6-C7-C9-C10 172°, 2.0
5: O1-C2-C3-C4 -140°; C2-C3-C4-Cl5 59°; O1-C2-O6-C7 -131°; C2-O6-C7-O8 7°; O6-C7-C9-C10 169°, 2.0

**O=C(CCCl)OC(=O)C[C@@H]1CO1**

1: O1-C2-C3-C4 -16°; C2-C3-C4-Cl5 179°; O1-C2-O6-C7 -148°; C2-O6-C7-O8 21°; O6-C7-C9-C10 99°, 0.0
2: O1-C2-C3-C4 133°; C2-C3-C4-Cl5 -58°; O1-C2-O6-C7 -8°; C2-O6-C7-O8 117°; O6-C7-C9-C10 154°, 0.2
3: O1-C2-C3-C4 -135°; C2-C3-C4-Cl5 57°; O1-C2-O6-C7 17°; C2-O6-C7-O8 -146°; O6-C7-C9-C10 150°, 0.9
4: O1-C2-C3-C4 -137°; C2-C3-C4-Cl5 59°; O1-C2-O6-C7 6°; C2-O6-C7-O8 -111°; O6-C7-C9-C10 -176°, 1.6
5: O1-C2-C3-C4 -3°; C2-C3-C4-Cl5 180°; O1-C2-O6-C7 -3°; C2-O6-C7-O8 113°; O6-C7-C9-C10 158°, 1.8

**O=C(CCCl)OC(=O)CCCO**

1: O1-C2-C3-C4 -2°; C2-C3-C4-Cl5 180°; O1-C2-O6-C7 -1°; C2-O6-C7-O8 110°; O6-C7-C9-C10 156°; hydrogen bond O12-H···O1 2.05 Å, 0.0
2: O1-C2-C3-C4 -31°; C2-C3-C4-Cl5 -69°; O1-C2-O6-C7 -136°; C2-O6-C7-O8 15°; O6-C7-C9-C10 154°, 4.6
3: O1-C2-C3-C4 -2°; C2-C3-C4-Cl5 180°; O1-C2-O6-C7 -13°; C2-O6-C7-O8 143°; O6-C7-C9-C10 -152°, 8.7
4: O1-C2-C3-C4 -3°; C2-C3-C4-Cl5 179°; O1-C2-O6-C7 -12°; C2-O6-C7-O8 138°; O6-C7-C9-C10 119°; hydrogen bond O12-H···O8 2.22 Å, 9.2
5: O1-C2-C3-C4 57°; C2-C3-C4-Cl5 -175°; O1-C2-O6-C7 -128°; C2-O6-C7-O8 7°; O6-C7-C9-C10 -179°, 10.9

**O=C(CCCl)OC(=O)COC(F)(F)F**

1: O1-C2-C3-C4 2°; C2-C3-C4-Cl5 180°; O1-C2-O6-C7 17°; C2-O6-C7-O8 -133°; O6-C7-C9-O10 20°, 0.0
2: O1-C2-C3-C4 -22°; C2-C3-C4-Cl5 -72°; O1-C2-O6-C7 -17°; C2-O6-C7-O8 133°; O6-C7-C9-O10 -21°, 0.5
3: O1-C2-C3-C4 7°; C2-C3-C4-Cl5 -179°; O1-C2-O6-C7 18°; C2-O6-C7-O8 -134°; O6-C7-C9-O10 22°, 1.1
4: O1-C2-C3-C4 -138°; C2-C3-C4-Cl5 65°; O1-C2-O6-C7 7°; C2-O6-C7-O8 -130°; O6-C7-C9-O10 26°, 4.7
5: O1-C2-C3-C4 40°; C2-C3-C4-Cl5 66°; O1-C2-O6-C7 -10°; C2-O6-C7-O8 147°; O6-C7-C9-O10 -156°, 5.1

**O=C(CCCl)OC(=O)COc1ccccc1**

1: O1-C2-C3-C4 1°; C2-C3-C4-Cl5 -179°; O1-C2-O6-C7 28°; C2-O6-C7-O8 -139°; O6-C7-C9-O10 21°, 0.0
2: O1-C2-C3-C4 -10°; C2-C3-C4-Cl5 -74°; O1-C2-O6-C7 25°; C2-O6-C7-O8 -138°; O6-C7-C9-O10 23°, 0.7
3: O1-C2-C3-C4 18°; C2-C3-C4-Cl5 73°; O1-C2-O6-C7 25°; C2-O6-C7-O8 -139°; O6-C7-C9-O10 22°, 1.9
4: O1-C2-C3-C4 -38°; C2-C3-C4-Cl5 -69°; O1-C2-O6-C7 -139°; C2-O6-C7-O8 17°; O6-C7-C9-O10 35°, 7.7
5: O1-C2-C3-C4 -139°; C2-C3-C4-Cl5 68°; O1-C2-O6-C7 8°; C2-O6-C7-O8 -134°; O6-C7-C9-O10 31°, 9.2

**O=C(CCCl)OC(=O)Cc1ccc(F)cc1**

1: O1-C2-C3-C4 -12°; C2-C3-C4-Cl5 -74°; O1-C2-O6-C7 11°; C2-O6-C7-O8 -136°; O6-C7-C9-C10 45°, 0.0
2: O1-C2-C3-C4 0°; C2-C3-C4-Cl5 -180°; O1-C2-O6-C7 24°; C2-O6-C7-O8 -143°; O6-C7-C9-C10 38°, 0.7
3: O1-C2-C3-C4 -23°; C2-C3-C4-Cl5 -71°; O1-C2-O6-C7 13°; C2-O6-C7-O8 -143°; O6-C7-C9-C10 39°, 1.3
4: O1-C2-C3-C4 19°; C2-C3-C4-Cl5 72°; O1-C2-O6-C7 21°; C2-O6-C7-O8 -142°; O6-C7-C9-C10 38°, 1.9
5: O1-C2-C3-C4 -17°; C2-C3-C4-Cl5 180°; O1-C2-O6-C7 -149°; C2-O6-C7-O8 20°; O6-C7-C9-C10 77°, 5.4